Conformers, calculated (isolated molecules, atoms numbered as in the SMILES, hydrogens last, ±0.4 kJ/mol)

NCC(O)(O)C(=O)O

| conformer | shape | energy above the lowest (kJ/mol) |
| --- | --- | --- |
| 1 | H9-N1-C2-C3 -170°; N1-C2-C3-O4 -177°; C2-C3-O4-H13 -140°; C2-C3-O5-H14 -172°; C2-C3-C6-O7 142°; hydrogen bond O4-H···O7 2.00 Å; hydrogen bond O8-H···N1 1.75 Å | 0.0 |
| 2 | H9-N1-C2-C3 166°; N1-C2-C3-O4 69°; C2-C3-O4-H13 164°; C2-C3-O5-H14 37°; C2-C3-C6-O7 -143°; hydrogen bond O5-H···N1 2.11 Å | 13.1 |
| 3 | H9-N1-C2-C3 -162°; N1-C2-C3-O4 49°; C2-C3-O4-H13 -34°; C2-C3-O5-H14 173°; C2-C3-C6-O7 -11°; hydrogen bond O4-H···N1 2.06 Å | 13.6 |
| 4 | H9-N1-C2-C3 159°; N1-C2-C3-O4 -43°; C2-C3-O4-H13 25°; C2-C3-O5-H14 -176°; C2-C3-C6-O7 -20°; hydrogen bond O4-H···N1 2.03 Å | 16.3 |
| 5 | H9-N1-C2-C3 -78°; N1-C2-C3-O4 72°; C2-C3-O4-H13 -174°; C2-C3-O5-H14 33°; C2-C3-C6-O7 -66°; hydrogen bond O5-H···N1 2.04 Å; hydrogen bond O8-H···O5 1.90 Å | 17.0 |

NCC(O)(O)CB(O)O

| conformer | shape | energy above the lowest (kJ/mol) |
| --- | --- | --- |
| 1 | H10-N1-C2-C3 72°; N1-C2-C3-O4 -65°; C2-C3-O4-H14 -178°; C2-C3-O5-H15 -41°; C2-C3-C6-B7 -175°; hydrogen bond O4-H···O8 2.03 Å; hydrogen bond O5-H···N1 2.16 Å | 0.0 |
| 2 | H10-N1-C2-C3 -60°; N1-C2-C3-O4 -55°; C2-C3-O4-H14 -81°; C2-C3-O5-H15 -162°; C2-C3-C6-B7 63°; hydrogen bond O4-H···O9 1.99 Å | 33.6 |
| 3 | H10-N1-C2-C3 -53°; N1-C2-C3-O4 -55°; C2-C3-O4-H14 -173°; C2-C3-O5-H15 68°; C2-C3-C6-B7 -173°; hydrogen bond O4-H···O8 2.04 Å | 34.8 |